**Enthalpies of isomers (calculated, gas phase, 298.15 K)**

**C10H14O4 (±0.01 eV)**

isomer	relative enthalpy (eV)
COC(=O)[C@H]1C(=O)OC[C@H]1C1CCC1	0.018
COC(=O)[C@H]1C(=O)OC[C@@H]1C1CCC1	0.000

**C11H15NOS (±0.01 eV)**

isomer	relative enthalpy (eV)
C=C[C@H]1[C@@H](C#N)SC[C@]2(O)CCC[C@@H]12	0.220
C=C[C@H]1[C@H](C#N)SC[C@]2(O)CCC[C@H]12	0.162
C=C[C@H]1[C@H](C#N)SC[C@@]2(O)CCC[C@H]12	0.083
C=C[C@H]1[C@@H](C#N)SC[C@@]2(O)CCC[C@H]12	0.000

**C10H18N2O2 (±0.01 eV)**

isomer	relative enthalpy (eV)
C=C[C@H](NC(C)=O)OC/C=C\N(C)C	0.229
C=C[C@H](NC(C)=O)OC/C=C/N(C)C	0.000

**C6H7N7OS (±0.03 eV)**

isomer	relative enthalpy (eV)
NCc1nc(CC(=O)c2nnsn2)n[nH]1	0.559
Cc1c(N)nsc1NC(=O)c1nnn[nH]1	0.000

**C6H9NO4 (±0.009 eV)**

isomer	relative enthalpy (eV)
O=C[C@H](/C=C\[N+](=O)[O-])CCO	0.038
O=C[C@H](/C=C/[N+](=O)[O-])CCO	0.000

**C7H15N3O (±0.009 eV)**

isomer	relative enthalpy (eV)
CC[C@@]1(/C=N\O)C[C@@H](NN)C1	0.091
CC[C@@]1(/C=N\O)C[C@H](NN)C1	0.073
CC[C@@]1(/C=N/O)C[C@H](NN)C1	0.018
CC[C@@]1(/C=N/O)C[C@@H](NN)C1	0.000

**C7H13BO4 (±0.02 eV)**

isomer	relative enthalpy (eV)
C=C[C@H](CO)OC/C=C\B(O)O	0.279
C=C(CCO)CO/C=C\B(O)O	0.000

**C10H17F2N5O2S (±0.013 eV)**

isomer	relative enthalpy (eV)
CC(=O)N[C@]1(C(F)F)CCS[C@@H]2NCN[C@]21NNC=O	0.130
CC(=O)N[C@]1(C(F)F)CCS[C@H]2NCN[C@@]21NNC=O	0.122
CC(=O)N[C@]1(C(F)F)CCS[C@@H]2NCN[C@@]21NNC=O	0.000